Relaxed molecules: calculated positions (Å); atoms in the order of the SMILES, hydrogens last

{"atoms": ["C", "C", "O", "C", "C", "C", "C", "C", "O", "C", "C", "C", "C", "H", "H", "H", "H", "H", "H", "H", "H", "H", "H", "H", "H", "H", "H", "H", "H", "H", "H"],
 "positions": [[-4.486, 0.368, -1.701], [-3.135, 0.574, -1.065], [-3.015, 0.92, 0.088], [-1.932, 0.329, -1.96], [-0.641, 0.685, -1.301], [0.301, -0.204, -0.994], [1.566, 0.144, -0.273], [2.75, -0.566, -0.891], [2.689, -1.64, -1.441], [1.502, -0.167, 1.26], [1.076, -1.612, 1.503], [0.493, 0.778, 1.907], [2.875, 0.071, 1.892], [-4.515, -0.569, -2.254], [-4.669, 1.172, -2.416], [-5.26, 0.382, -0.94], [-1.941, -0.726, -2.245], [-2.085, 0.894, -2.885], [-0.505, 1.725, -1.026], [0.168, -1.247, -1.257], [1.754, 1.22, -0.358], [3.722, -0.05, -0.796], [1.735, -2.318, 0.995], [1.107, -1.826, 2.572], [0.057, -1.785, 1.157], [0.802, 1.818, 1.789], [-0.501, 0.666, 1.474], [0.426, 0.567, 2.975], [3.61, -0.662, 1.558], [3.251, 1.068, 1.655], [2.8, -0.008, 2.976]]}

Bonds of each atom but hydrogen, with their lengths:
C1: C2 1.507, H14 1.088, H15 1.091, H16 1.086
C2: C1 1.507, O3 1.210, C4 1.519
O3: C2 1.210
C4: C2 1.519, C5 1.493, H17 1.093, H18 1.095
C5: C4 1.493, C6 1.331, H19 1.084
C6: C5 1.331, C7 1.497, H20 1.084
C7: C6 1.497, C8 1.513, C10 1.566, H21 1.096
C8: C7 1.513, O9 1.208, H22 1.105
O9: C8 1.208
C10: C7 1.566, C11 1.526, C12 1.526, C13 1.530
C11: C10 1.526, H23 1.091, H24 1.091, H25 1.090
C12: C10 1.526, H26 1.091, H27 1.090, H28 1.091
C13: C10 1.530, H29 1.090, H30 1.092, H31 1.089

Double bonds: C2=O3, C5=C6, C8=O9

SMILES: CC(=O)C/C=C/[C@H](C=O)C(C)(C)C

{"atoms": ["C", "O", "C", "C", "P", "C", "C", "N", "C", "C", "C", "O", "H", "H", "H", "H", "H", "H", "H", "H", "H", "H", "H", "H", "H", "H", "H", "H", "H", "H"],
 "positions": [[2.37, 0.692, 2.089], [1.478, -0.298, 1.583], [0.823, -0.076, 0.418], [0.917, 1.259, -0.252], [-0.215, 2.512, 0.532], [-1.821, 1.845, -0.042], [0.021, 3.85, -0.701], [0.086, -0.983, -0.079], [-0.012, -2.26, 0.628], [-1.092, -3.129, 0.002], [-0.89, -3.357, -1.489], [-1.16, -2.199, -2.258], [2.705, 0.315, 3.049], [1.865, 1.646, 2.229], [3.23, 0.812, 1.432], [0.636, 1.122, -1.296], [1.931, 1.659, -0.215], [-2.61, 2.551, 0.222], [-1.832, 1.68, -1.12], [-2.025, 0.9, 0.456], [1.023, 4.269, -0.605], [-0.121, 3.489, -1.721], [-0.695, 4.647, -0.505], [-0.214, -2.098, 1.689], [0.953, -2.771, 0.567], [-2.073, -2.671, 0.154], [-1.096, -4.094, 0.514], [-1.568, -4.132, -1.845], [0.134, -3.71, -1.665], [-0.749, -1.47, -1.773]]}

Bonds of each atom but hydrogen, with their lengths:
C1: O2 1.425, H13 1.084, H14 1.088, H15 1.089
O2: C1 1.425, C3 1.355
C3: O2 1.355, C4 1.497, N8 1.270
C4: C3 1.497, P5 1.862, H16 1.090, H17 1.091
P5: C4 1.862, C6 1.831, C7 1.835
C6: P5 1.831, H18 1.091, H19 1.091, H20 1.087
C7: P5 1.835, H21 1.090, H22 1.091, H23 1.089
N8: C3 1.270, C9 1.463
C9: N8 1.463, C10 1.521, H24 1.092, H25 1.094
C10: C9 1.521, C11 1.522, H26 1.093, H27 1.092
C11: C10 1.522, O12 1.416, H28 1.090, H29 1.097
O12: C11 1.416, H30 0.967

Double bond: C3=N8

SMILES: CO/C(CP(C)C)=N\CCCO